# Acidities of CCC(=O)NCC(C)C (calculated, gas phase, 298.15 K, machine-learned potential, ±0.5 kcal/mol)

ion formed	atom	deprotonation enthalpy (kcal/mol)
CCC(=O)[N-]CC(C)C	N	359.4